# Computed bond dissociation enthalpy by substituent (gas phase, 298.15 K, ±0.5 kcal/mol)

| substituent | molecule | product | bond dissociation enthalpy (kcal/mol) |
| --- | --- | --- | --- |
| benzyl | CCC(N)CCc1ccccc1 | CC[CH]CCc1ccccc1 + [NH2] | 86.4 |
| bromo | CCC(N)CBr | CC[CH]CBr + [NH2] | 83.8 |
| phenyl | CCC(N)Cc1ccccc1 | CC[CH]Cc1ccccc1 + [NH2] | 87.1 |
| isopropyl | CCC(N)CC(C)C | CC[CH]CC(C)C + [NH2] | 85.5 |
| carboxy | CCC(N)CC(=O)O | CC[CH]CC(=O)O + [NH2] | 87.5 |
| cyano | CCC(N)CC#N | CC[CH]CC#N + [NH2] | 87.9 |
| acetoxy | CCC(N)COC(C)=O | CC[CH]COC(C)=O + [NH2] | 87.3 |
| hydroxy | CCC(N)CO | CC[CH]CO + [NH2] | 88.9 |
| methylthio | CCC(N)CSC | CC[CH]CSC + [NH2] | 85.9 |
| methoxy | CCC(N)COC | CC[CH]COC + [NH2] | 88.0 |
| ethyl | CCCC(N)CC | CC[CH]CCC + [NH2] | 85.4 |
| cyclopropyl | CCC(N)CC1CC1 | CC[CH]CC1CC1 + [NH2] | 86.4 |